Enthalpies of homolysis (calculated, isolated molecules, 298.15 K, from a machine-learned potential, ±0.6 kcal/mol)

COCOC(=O)c1cccc(OC)c1:

bond	radicals formed	enthalpy of homolysis (kcal/mol)
C-H	COCOC(=O)c1[c]ccc(OC)c1 + hydrogen atom, [H]	114.4
C-H	COCOC(=O)c1[c]c(OC)ccc1 + hydrogen atom, [H]	114.0
C-H	COCOC(=O)c1cc[c]c(OC)c1 + hydrogen atom, [H]	113.0
C-H	COCOC(=O)c1c[c]cc(OC)c1 + hydrogen atom, [H]	112.9
C-C	COCO[C]=O + COc1c[c]ccc1	106.4
C-O	COCOC(=O)c1c[c]ccc1 + methoxy radical, C[O]	102.2
C-H	[CH2]Oc1cccc(C(=O)OCOC)c1 + hydrogen atom, [H]	98.2
C-H	[CH2]OCOC(=O)c1cccc(OC)c1 + hydrogen atom, [H]	97.9
C-H	CO[CH]OC(=O)c1cccc(OC)c1 + hydrogen atom, [H]	97.7
C-O	COC[O] + COc1cccc([C]=O)c1	96.7
C-O	[CH2]OC + COc1cccc(C([O])=O)c1	89.3
C-O	methoxy radical, C[O] + [CH2]OC(=O)c1cccc(OC)c1	88.4
C-O	methyl radical, [CH3] + COc1cccc(C(=O)OC[O])c1	82.6
C-O	COCOC(=O)c1cccc([O])c1 + methyl radical, [CH3]	66.4

COCOC(=O)c1cccc(S(C)(=O)=O)c1:

bond	radicals formed	enthalpy of homolysis (kcal/mol)
C-H	COCOC(=O)c1[c]c(S(C)(=O)=O)ccc1 + hydrogen atom, [H]	115.3
C-H	COCOC(=O)c1cc[c]c(S(C)(=O)=O)c1 + hydrogen atom, [H]	114.7
C-H	COCOC(=O)c1[c]ccc(S(C)(=O)=O)c1 + hydrogen atom, [H]	114.4
C-H	COCOC(=O)c1c[c]cc(S(C)(=O)=O)c1 + hydrogen atom, [H]	113.5
C-C	COCO[C]=O + CS(=O)(=O)c1c[c]ccc1	106.2
C-H	[CH2]S(=O)(=O)c1cccc(C(=O)OCOC)c1 + hydrogen atom, [H]	104.3
C-O	COC[O] + CS(=O)(=O)c1cccc([C]=O)c1	97.9
C-H	[CH2]OCOC(=O)c1cccc(S(C)(=O)=O)c1 + hydrogen atom, [H]	97.8
C-H	CO[CH]OC(=O)c1cccc(S(C)(=O)=O)c1 + hydrogen atom, [H]	97.8
C-O	[CH2]OC + CS(=O)(=O)c1cccc(C([O])=O)c1	90.9
C-O	methoxy radical, C[O] + [CH2]OC(=O)c1cccc(S(C)(=O)=O)c1	88.9
C-O	methyl radical, [CH3] + CS(=O)(=O)c1cccc(C(=O)OC[O])c1	82.9
C-S	COCOC(=O)c1c[c]ccc1 + C[S](=O)=O	82.4
C-S	COCOC(=O)c1cccc([S](=O)=O)c1 + methyl radical, [CH3]	72.1

COCOC(=O)c1cccc(SC)c1:

bond	radicals formed	enthalpy of homolysis (kcal/mol)
C-H	COCOC(=O)c1[c]ccc(SC)c1 + hydrogen atom, [H]	115.0
C-H	COCOC(=O)c1[c]c(SC)ccc1 + hydrogen atom, [H]	113.2
C-H	COCOC(=O)c1c[c]cc(SC)c1 + hydrogen atom, [H]	113.0
C-H	COCOC(=O)c1cc[c]c(SC)c1 + hydrogen atom, [H]	112.6
C-C	COCO[C]=O + CSc1c[c]ccc1	106.5
C-H	[CH2]OCOC(=O)c1cccc(SC)c1 + hydrogen atom, [H]	98.0
C-H	CO[CH]OC(=O)c1cccc(SC)c1 + hydrogen atom, [H]	97.9
C-O	COC[O] + CSc1cccc([C]=O)c1	97.0
C-H	[CH2]Sc1cccc(C(=O)OCOC)c1 + hydrogen atom, [H]	94.5
C-O	[CH2]OC + CSc1cccc(C([O])=O)c1	89.6
C-O	methoxy radical, C[O] + [CH2]OC(=O)c1cccc(SC)c1	88.6
C-S	COCOC(=O)c1c[c]ccc1 + C[S]	86.7
C-O	methyl radical, [CH3] + CSc1cccc(C(=O)OC[O])c1	82.8
C-S	COCOC(=O)c1cccc([S])c1 + methyl radical, [CH3]	68.3

COCOC(=O)c1cccc([N+](=O)[O-])c1:

bond	radicals formed	enthalpy of homolysis (kcal/mol)
C-H	COCOC(=O)c1[c]c([N+](=O)[O-])ccc1 + hydrogen atom, [H]	116.5
C-H	COCOC(=O)c1cc[c]c([N+](=O)[O-])c1 + hydrogen atom, [H]	115.7
C-H	COCOC(=O)c1[c]ccc([N+](=O)[O-])c1 + hydrogen atom, [H]	114.9
C-H	COCOC(=O)c1c[c]cc([N+](=O)[O-])c1 + hydrogen atom, [H]	113.8
C-C	COCO[C]=O + O=[N+]([O-])c1c[c]ccc1	106.3
C-H	[CH2]OCOC(=O)c1cccc([N+](=O)[O-])c1 + hydrogen atom, [H]	98.7
C-O	COC[O] + O=[C]c1cccc([N+](=O)[O-])c1	98.2
C-H	CO[CH]OC(=O)c1cccc([N+](=O)[O-])c1 + hydrogen atom, [H]	98.0
C-O	[CH2]OC + [O]C(=O)c1cccc([N+](=O)[O-])c1	91.3
C-O	methoxy radical, C[O] + [CH2]OC(=O)c1cccc([N+](=O)[O-])c1	89.0
C-O	methyl radical, [CH3] + [O]COC(=O)c1cccc([N+](=O)[O-])c1	83.2
C-N	COCOC(=O)c1c[c]ccc1 + O=[N+][O-]	72.8

COc1cccc(C(=O)OCC(=O)O)c1:

bond	radicals formed	enthalpy of homolysis (kcal/mol)
C-H	COc1cc[c]c(C(=O)OCC(=O)O)c1 + hydrogen atom, [H]	114.7
C-H	COc1[c]c(C(=O)OCC(=O)O)ccc1 + hydrogen atom, [H]	114.0
C-H	COc1[c]ccc(C(=O)OCC(=O)O)c1 + hydrogen atom, [H]	113.4
C-H	COc1c[c]cc(C(=O)OCC(=O)O)c1 + hydrogen atom, [H]	113.0
O-H	COc1cccc(C(=O)OCC([O])=O)c1 + hydrogen atom, [H]	111.1
C-C	COc1c[c]ccc1 + O=[C]OCC(=O)O	109.5
C-O	COc1cccc(C(=O)OC[C]=O)c1 + hydroxyl radical, [OH]	109.1
C-O	methoxy radical, C[O] + O=C(O)COC(=O)c1c[c]ccc1	102.6
C-O	COc1cccc([C]=O)c1 + [O]CC(=O)O	101.1
C-H	[CH2]Oc1cccc(C(=O)OCC(=O)O)c1 + hydrogen atom, [H]	98.1
C-H	COc1cccc(C(=O)O[CH]C(=O)O)c1 + hydrogen atom, [H]	91.9
C-C	[CH2]OC(=O)c1cccc(OC)c1 + O=[C]O	89.3
C-O	COc1cccc(C([O])=O)c1 + [CH2]C(=O)O	82.6
C-O	methyl radical, [CH3] + [O]c1cccc(C(=O)OCC(=O)O)c1	66.8

COc1cccc(C(=O)OCC(C)(C)C)c1:

bond	radicals formed	enthalpy of homolysis (kcal/mol)
C-H	COc1cc[c]c(C(=O)OCC(C)(C)C)c1 + hydrogen atom, [H]	114.5
C-H	COc1[c]c(C(=O)OCC(C)(C)C)ccc1 + hydrogen atom, [H]	113.7
C-H	COc1[c]ccc(C(=O)OCC(C)(C)C)c1 + hydrogen atom, [H]	113.3
C-H	COc1c[c]cc(C(=O)OCC(C)(C)C)c1 + hydrogen atom, [H]	112.8
C-C	COc1c[c]ccc1 + CC(C)(C)CO[C]=O	107.8
C-H	[CH2]C(C)(C)COC(=O)c1cccc(OC)c1 + hydrogen atom, [H]	102.9
C-O	methoxy radical, C[O] + CC(C)(C)COC(=O)c1c[c]ccc1	102.4
C-O	COc1cccc([C]=O)c1 + CC(C)(C)C[O]	100.0
C-H	COc1cccc(C(=O)O[CH]C(C)(C)C)c1 + hydrogen atom, [H]	98.5
C-H	[CH2]Oc1cccc(C(=O)OCC(C)(C)C)c1 + hydrogen atom, [H]	98.1
C-O	COc1cccc(C([O])=O)c1 + [CH2]C(C)(C)C	91.0
C-C	COc1cccc(C(=O)OC[C](C)C)c1 + methyl radical, [CH3]	88.3
C-C	[CH2]OC(=O)c1cccc(OC)c1 + tert-butyl radical, C[C](C)C	87.6
C-O	methyl radical, [CH3] + CC(C)(C)COC(=O)c1cccc([O])c1	66.4